Geometry and vibrations (computed, gas phase, Å, at the energy minimum):

FC(F)(F)[C@@H]1CC[C@@H](Cl)C1, C6H8ClF3

Frequencies (harmonic, cm-1): 36, 80, 131, 172, 248, 312, 347, 385, 418, 522, 578, 602, 658, 666, 744, 812, 849, 929, 951, 954, 973, 1032, 1080, 1102, 1139, 1189, 1208, 1211, 1234, 1279, 1298, 1305, 1318, 1335, 1354, 1369, 1426, 1483, 1493, 1510, 3051, 3061, 3089, 3104, 3128, 3136, 3140, 3143
Zero-point energy: 3.755 eV
Entropy at 298.15 K (vibrations below 60 cm^-1 counted as 60): 399.4 J/(mol K)
Rotational constants (GHz): 2.396, 0.639, 0.610

18
C6H8ClF3
H -0.4549 -0.3840 2.5855
Cl -2.5591 -1.0607 0.7882
H 0.9932 -0.7788 1.6515
H 0.6754 -1.4361 -0.8779
H -0.9786 1.4726 1.1297
C -0.0363 -0.4211 1.5833
C -0.7887 -1.3647 0.6611
C -0.2991 -0.9694 -0.7225
H -0.6542 -2.4169 0.8889
C -0.1471 0.5628 -0.6529
C 1.0735 1.0268 -1.3965
F 1.0526 0.6369 -2.6780
H 0.7749 1.5488 1.0866
C -0.0829 0.9235 0.8514
H -0.9929 1.0533 -1.1302
F 1.1821 2.3608 -1.3910
H -0.9636 -1.2956 -1.5170
F 2.2057 0.5418 -0.8601

FC(F)(F)[C@@H]1CC[C@H](Cl)C1, C6H8ClF3

Frequencies (harmonic, cm-1): 38, 74, 131, 215, 248, 261, 314, 395, 429, 468, 529, 586, 640, 664, 770, 822, 864, 945, 949, 963, 989, 1038, 1090, 1103, 1149, 1199, 1208, 1220, 1240, 1282, 1299, 1308, 1322, 1348, 1355, 1366, 1427, 1495, 1501, 1516, 3065, 3072, 3074, 3087, 3096, 3125, 3134, 3142
Zero-point energy: 3.754 eV
Entropy at 298.15 K (vibrations below 60 cm^-1 counted as 60): 401.3 J/(mol K)
Rotational constants (GHz): 2.418, 0.608, 0.558

18
C6H8ClF3
H 0.4731 -0.0961 1.8455
F 1.0905 -2.4845 1.2653
H 1.3603 0.6996 -0.9134
C -1.3599 0.2287 -0.8343
C 0.7688 0.9704 -0.0388
H 1.3308 1.7017 0.5350
H -2.4227 0.4096 -0.9747
H -1.0780 2.0602 0.2703
H -1.7167 -0.4212 1.1967
C -0.5806 1.4917 -0.5141
F 2.6300 -1.0596 0.7687
Cl -0.4322 2.6009 -1.8998
C -1.0453 -0.6566 0.3726
H -0.9585 -0.2074 -1.7495
C 0.4058 -0.2873 0.7760
C 1.3653 -1.4142 0.5081
H -1.1563 -1.7165 0.1561
F 1.3256 -1.8195 -0.7699

FC(F)(F)[C@@H]1CC[C@H](c2ccc(Cl)cc2)C1, C12H12ClF3

Frequencies (harmonic, cm-1): 22, 35, 54, 88, 113, 170, 193, 228, 248, 256, 329, 359, 369, 416, 423, 488, 499, 532, 534, 588, 632, 645, 674, 716, 733, 785, 827, 841, 843, 876, 933, 948, 954, 962, 983, 990, 1033, 1037, 1087, 1096, 1121, 1122, 1134, 1198, 1199, 1207, 1222, 1224, 1254, 1284, 1297, 1306, 1317, 1321, 1337, 1350, 1354, 1394, 1426, 1446, 1495, 1500, 1514, 1533, 1621, 1647, 3025, 3054, 3066, 3070, 3095, 3111, 3123, 3126, 3175, 3176, 3211, 3212
Zero-point energy: 5.939 eV
Entropy at 298.15 K (vibrations below 60 cm^-1 counted as 60): 496.0 J/(mol K)
Rotational constants (GHz): 1.345, 0.177, 0.168

28
C12H12ClF3
C -0.4307 0.0755 -1.5911
C 2.1223 2.2812 -1.4457
H 2.2401 -0.2846 0.3973
H 1.1500 1.0807 0.5340
H 2.8403 0.3631 -1.8011
C 1.4455 0.2545 -0.1131
H 0.5509 1.2311 -3.1833
F 3.0383 2.6179 -0.5281
F 1.0011 2.9580 -1.1441
C 1.8909 0.7953 -1.4892
C -1.2476 0.2154 1.4704
H -1.0273 1.2310 1.1676
H -1.1701 -0.5457 -2.0936
H -0.9304 0.9823 -1.2450
C -0.9955 -2.1495 1.1967
H -2.0830 -3.3803 2.5938
F 2.5540 2.7524 -2.6228
C -0.6819 -0.8583 0.7784
Cl -3.4499 -1.5563 4.2856
C 0.7599 0.4300 -2.4775
H -2.5346 0.8427 3.0783
C -2.0988 0.0094 2.5473
H 1.0618 -0.4429 -3.0555
C 0.2238 -0.6322 -0.4007
C -2.3906 -1.2906 2.9416
H -0.5711 -2.9964 0.6731
C -1.8461 -2.3764 2.2741
H 0.5788 -1.6074 -0.7473

FC(F)(F)[C@@H]1CC[C@@H](c2ccccc2)C1, C12H13F3

Frequencies (harmonic, cm-1): 28, 42, 72, 80, 124, 183, 238, 265, 284, 301, 381, 411, 428, 492, 527, 530, 582, 623, 628, 656, 674, 712, 768, 796, 826, 858, 871, 925, 937, 947, 955, 987, 991, 1005, 1019, 1019, 1051, 1095, 1104, 1115, 1127, 1172, 1189, 1201, 1206, 1209, 1230, 1268, 1288, 1304, 1307, 1313, 1340, 1347, 1351, 1356, 1406, 1426, 1489, 1494, 1500, 1514, 1535, 1632, 1654, 3032, 3045, 3066, 3068, 3090, 3109, 3120, 3126, 3168, 3171, 3186, 3195, 3207
Zero-point energy: 6.197 eV
Entropy at 298.15 K (vibrations below 60 cm^-1 counted as 60): 471.6 J/(mol K)
Rotational constants (GHz): 1.609, 0.269, 0.263

28
C12H13F3
C -0.7977 2.2104 -2.6708
H 0.4791 -4.5060 1.0009
F -2.1221 2.2811 -2.8621
C 0.2488 -3.4878 1.2816
C 0.1033 -1.1423 0.6847
H 1.5880 1.8674 -1.9248
C -0.9715 0.8118 -0.5775
H 1.4487 3.0902 -0.6740
H 1.1350 1.3785 1.0465
C 0.3934 -2.4638 0.3502
H -0.5675 0.1497 2.2696
C -0.3367 -0.8683 1.9820
C -0.4477 2.1182 -1.2116
C -0.1900 -3.2017 2.5680
H 2.3430 0.6232 0.0095
H 0.7360 -2.6920 -0.6510
H -1.4533 1.0406 0.3727
H -1.7075 0.3054 -1.1995
C 0.2783 -0.0434 -0.3277
H 0.5752 -0.4973 -1.2771
H -0.8249 -1.6535 3.9142
C -0.4826 -1.8863 2.9156
C 1.3266 1.0124 0.0351
C 1.0827 2.1170 -0.9915
F -0.3617 1.1469 -3.3653
H -0.3033 -3.9943 3.2938
H -0.9113 2.9877 -0.7481
F -0.2602 3.2965 -3.2433

FC(F)(F)[C@@H]1CC[C@@H](c2cccs2)C1, C10H11F3S

Frequencies (harmonic, cm-1): 20, 35, 64, 104, 142, 203, 221, 251, 327, 339, 394, 414, 495, 516, 546, 577, 581, 627, 655, 698, 709, 760, 767, 814, 846, 854, 867, 914, 922, 941, 951, 989, 1024, 1060, 1083, 1096, 1111, 1131, 1144, 1185, 1201, 1211, 1247, 1267, 1285, 1302, 1313, 1318, 1348, 1359, 1382, 1389, 1428, 1487, 1496, 1500, 1520, 1578, 3054, 3060, 3070, 3080, 3085, 3113, 3124, 3131, 3212, 3226, 3256
Zero-point energy: 5.295 eV
Entropy at 298.15 K (vibrations below 60 cm^-1 counted as 60): 463.0 J/(mol K)
Rotational constants (GHz): 1.250, 0.338, 0.322

25
C10H11F3S
C -1.0335 -1.6754 1.0595
F 0.8251 1.8338 -3.0756
C 0.2436 -1.3907 0.6601
H -0.5741 0.3711 -1.4749
F -0.9829 2.7497 -2.3397
H -0.3629 0.6617 2.3228
H -0.7050 2.6644 0.3990
C -0.4789 -3.6940 0.0680
H 1.7525 -0.2083 -1.2745
H 1.9450 -0.3322 1.3773
H 2.1148 1.2889 -0.4066
C 0.1998 2.2432 -1.9633
C 1.0354 -0.1203 0.8136
C -1.4494 -2.9946 0.7215
C 0.2193 0.9989 1.4679
C 0.0339 1.1251 -0.9751
S 0.9372 -2.7533 -0.1398
H -1.6618 -0.9695 1.5813
H -2.4217 -3.4002 0.9541
H -1.6681 1.2009 0.3752
H 0.9134 1.7589 1.8266
C -0.6495 1.5796 0.3358
F 0.9178 3.2625 -1.4660
C 1.3688 0.5051 -0.5484
H -0.5188 -4.7053 -0.2988

FC(F)(F)O[C@@H]1CC[C@@H](C2CC2)C1, C9H13F3O

Frequencies (harmonic, cm-1): 11, 35, 75, 86, 119, 157, 178, 283, 296, 336, 419, 439, 446, 496, 539, 605, 635, 642, 711, 784, 824, 831, 836, 874, 908, 912, 931, 946, 977, 998, 1020, 1049, 1050, 1075, 1112, 1128, 1136, 1157, 1177, 1190, 1203, 1225, 1241, 1255, 1265, 1296, 1305, 1324, 1330, 1340, 1348, 1370, 1424, 1448, 1474, 1480, 1488, 1508, 1521, 3011, 3035, 3044, 3075, 3102, 3108, 3124, 3129, 3139, 3141, 3147, 3227, 3240
Zero-point energy: 5.814 eV
Entropy at 298.15 K (vibrations below 60 cm^-1 counted as 60): 461.3 J/(mol K)
Rotational constants (GHz): 1.915, 0.352, 0.331

26
C9H13F3O
H -0.6374 -2.1339 3.6269
H -1.2578 -2.0277 -0.2367
C 0.0311 -0.0485 3.2271
H 1.1714 -1.5073 2.0281
H -1.3292 -0.3469 -1.9625
C 0.9727 0.4691 -0.0147
H -1.0181 0.2162 0.7518
H 0.4923 -2.1784 -0.3556
C -0.1051 -0.3828 0.6568
C 0.5710 0.5261 -1.4845
O -0.1772 1.7580 -1.6768
H -0.4405 0.9108 3.0708
H 0.0139 -1.3023 -2.5648
C -0.3287 -0.7034 -1.7238
C -0.3377 -1.4681 -0.3954
C -0.8013 -1.2799 2.9883
H -1.8248 -1.1361 2.6739
H 0.7558 -0.0746 4.0261
H 1.0907 1.4641 0.4078
H 1.4344 0.5594 -2.1451
F 1.1050 2.6429 -3.2662
F -0.5413 1.3987 -3.8470
H 1.9305 -0.0512 0.0676
F -0.9135 3.3294 -2.9577
C -0.1310 2.2647 -2.9075
C 0.2747 -0.8984 2.0132